## Calculated conformers (isolated molecules, atoms numbered as in the SMILES, hydrogens last, from a machine-learned potential, ±0.1 kcal/mol)

### CC[C@H]1c2c(oc(P(C)C)c2Cl)[C@H](C(=O)Cl)[C@@H]1C(=O)OC

conformer,shape,relative energy (kcal/mol)
1,C1-C2-C3-C4 -47°; O6-C7-P8-C9 49°; C5-C13-C14-O15 -90°; C13-C17-C18-O19 -141°; C17-C18-O20-C21 -179°,0.00
2,C1-C2-C3-C4 -177°; O6-C7-P8-C9 49°; C5-C13-C14-O15 -91°; C13-C17-C18-O19 -133°; C17-C18-O20-C21 -177°,0.41
3,C1-C2-C3-C4 -47°; O6-C7-P8-C9 -129°; C5-C13-C14-O15 -90°; C13-C17-C18-O19 -141°; C17-C18-O20-C21 -179°,1.38

### CC[C@H]1c2c(oc(P(C)C)c2Cl)[C@@H](C(=O)Cl)[C@@H]1C(=O)OC

conformer,shape,relative energy (kcal/mol)
1,C1-C2-C3-C4 63°; O6-C7-P8-C9 50°; C5-C13-C14-O15 112°; C13-C17-C18-O19 -4°; C17-C18-O20-C21 179°,0.00
2,C1-C2-C3-C4 -177°; O6-C7-P8-C9 48°; C5-C13-C14-O15 -130°; C13-C17-C18-O19 -108°; C17-C18-O20-C21 -177°,0.25
3,C1-C2-C3-C4 -47°; O6-C7-P8-C9 -52°; C5-C13-C14-O15 -124°; C13-C17-C18-O19 -135°; C17-C18-O20-C21 178°,0.31
4,C1-C2-C3-C4 180°; O6-C7-P8-C9 49°; C5-C13-C14-O15 103°; C13-C17-C18-O19 -134°; C17-C18-O20-C21 178°,0.39

### CCOc1nc(N)cc2c3c(ccc12)CCC3

conformer,shape,relative energy (kcal/mol)
1,C1-C2-O3-C4 180°; C2-O3-C4-N5 0°; N5-C6-N7-H23 -156°,0.00
2,C1-C2-O3-C4 81°; C2-O3-C4-N5 2°; N5-C6-N7-H23 156°,0.43
3,C1-C2-O3-C4 -83°; C2-O3-C4-N5 0°; N5-C6-N7-H23 156°,0.51